Electron affinities of radicals (computed, isolated molecules, 298.15 K, ±2 kJ/mol)

| radical | anion | electron affinity (kJ/mol) |
| --- | --- | --- |
| [O]CCCCC(=O)OO | O=C(CCCC[O-])OO | 230.6 |
| [O]OC(=O)CCCCO | O=C(CCCCO)O[O-] | 247.4 |
| O=C([CH]CCCO)OO | O=C([CH-]CCCO)OO | 251.2 |